Geometry (calculated, gas phase, Å, at the energy minimum)

38
C12H15F3N6O2
H 2.0331 1.6108 1.1024
C 0.4137 -1.6306 -0.4285
H -0.3669 0.3664 -1.9642
H -2.3719 2.9448 0.7305
H -1.1255 2.5670 -1.1392
O -1.0968 1.6747 1.7160
N 2.4899 -2.2606 -0.9433
C -3.3996 0.2702 2.0711
C 0.9499 1.0871 -0.5021
N 1.8250 -3.3552 -0.7103
F -1.1686 -4.1223 -1.2903
C 1.6635 -1.1937 -0.7784
C -0.4425 0.5628 -0.8903
H -0.9427 -0.6202 0.8616
H 0.0438 3.1527 0.8573
H 5.1821 0.1571 -1.3633
O 3.4763 1.8578 -0.8523
H -2.3760 1.3721 -1.3527
H 4.0850 -1.2002 -1.3764
C -0.7719 -0.7689 -0.2028
N 1.9861 0.1483 -0.9322
C -2.0538 1.8932 0.6977
C -1.5209 1.6366 -0.7276
N 1.0850 1.2938 0.9315
H -1.6758 -1.2028 -0.6318
C -3.2612 1.0574 1.0075
C 0.1635 2.2584 1.4871
F 0.0882 -5.1196 0.1388
H 0.5545 2.5656 2.4543
N 0.5716 -2.9819 -0.3802
N 4.2483 -0.2052 -1.3982
H -4.0714 1.1513 0.2928
H 1.1333 2.0076 -1.0642
H -4.3115 -0.2863 2.2290
C -0.4443 -3.9660 -0.1859
H -2.6081 0.1747 2.7994
C 3.2796 0.6679 -1.0411
F -1.2628 -3.5648 0.7783
SMILES: C=C[C@@H]1C[C@@H]2Cc3c(nnn3C(F)(F)F)N(C(N)=O)[C@@H]2NCO1

38
C12H15F3N6O2
H -1.0541 -3.4593 0.5499
H 1.5836 1.8231 0.7353
C -0.9433 -2.3880 0.3694
N 1.5441 -1.4965 -3.6510
H -0.1913 -2.0478 2.7522
C 0.3369 4.1414 -1.7440
F 0.6568 4.9024 -2.7620
H -1.4398 -2.1314 -0.5723
C -0.0254 0.0105 2.1049
O 2.1179 -2.5638 -1.7435
H -3.6879 -0.8619 4.4903
H -0.9440 0.2063 0.1950
C -0.8717 -1.2436 2.4646
N 0.5542 2.7653 -2.0594
C 1.5545 -1.6386 -2.3078
N 0.4647 -2.1096 0.3857
C -1.7809 -0.9476 3.6171
C 0.0677 0.2600 0.6040
H -3.6130 -1.4813 2.7431
N 0.5324 2.3484 -3.3419
F -0.9334 4.3594 -1.4235
H 1.1903 -0.6614 -4.0905
N 0.6297 1.0524 -3.3151
C 0.7106 0.6341 -2.0212
H -0.0752 2.4128 0.6979
C 0.6559 1.7219 -1.1910
O -1.6547 -1.6563 1.3622
H 1.9520 -0.7246 0.1982
N 0.8263 -0.6821 -1.5764
H -0.4860 0.8928 2.5551
H 2.1378 -2.1276 -4.1545
H 1.0123 -2.8459 -0.0339
H -1.2792 -0.5672 4.5009
C 0.5992 1.6595 0.2904
C -3.1019 -1.1054 3.6164
F 1.0796 4.4670 -0.6923
C 0.9003 -0.8300 -0.0851
H 0.9751 -0.0872 2.5328
SMILES: C=C[C@@H]1C[C@H]2Cc3c(nnn3C(F)(F)F)N(C(N)=O)[C@@H]2NCO1

50
C15H27N3O4S
H 0.7448 2.5581 1.1217
C -1.7306 4.3490 -0.3462
S 0.4054 -1.3812 2.5762
H 2.7614 -1.5588 1.4335
H -2.1466 -0.7572 0.6328
C -1.3192 -2.6858 0.3560
C -2.4520 -3.2953 0.7055
H 2.8916 0.8512 -0.1891
H -0.9457 -0.9817 4.2814
H -1.0175 1.7606 0.1735
H -1.5787 -0.5111 -2.9916
H -2.0973 5.3297 -0.0793
C -0.0570 -0.5182 1.0867
H -1.5768 1.6617 -1.4621
H 0.1462 5.0534 -0.9515
O -3.1024 -0.0322 -1.7434
H 2.4495 2.9394 0.9665
N -0.8966 -0.7995 -1.0903
H 3.7831 -1.1545 0.0503
N 1.7033 -1.3918 -0.3983
H -0.4384 0.4096 1.5153
C -0.6716 1.6683 -0.8566
O 0.7851 -2.7305 2.3133
H 0.5425 0.3752 -2.0489
O 1.2670 -0.5105 3.3188
H -2.4105 3.5181 -0.2179
H -2.2901 -1.8892 -2.1265
C 0.1330 2.8927 -1.2566
C 0.0340 0.3218 -1.0859
N -1.0439 -1.3889 3.3621
H 3.1093 -2.7828 0.2323
H -1.4453 -2.3163 3.3786
C 1.6370 2.3673 0.5194
C -1.9610 -0.8537 -2.0314
H 2.4045 0.6329 1.4835
C 2.9002 -1.7232 0.3716
H 2.6021 -2.3944 -1.9594
H -3.7352 -0.5606 -1.2554
H -0.4410 -3.2419 0.0580
H 2.6686 -0.6418 -2.1597
C 2.0408 0.9064 0.4933
C 2.0395 -1.4744 -1.8094
H -3.3238 -2.7239 1.0035
H 0.2272 2.9038 -2.3465
C 1.0204 -0.1453 0.0298
O 1.4812 2.8533 -0.8034
C -1.2018 -1.1923 0.2840
H 1.1422 -1.5337 -2.4200
C -0.4992 4.1907 -0.8297
H -2.5375 -4.3725 0.7113
SMILES: C=C[C@@H]1C[C@@H]2N(CO)[C@@H](C=C)[C@@H](S(N)(=O)=O)[C@]2(N(C)C)CCO1

50
C15H27N3O4S
C 1.6928 -2.5133 1.5991
O -2.9332 -1.1676 0.5662
H -1.7097 0.0051 -1.2509
C -2.2319 -1.2758 -3.4397
C 0.6793 0.7958 2.7722
H 1.6305 2.4821 -3.2918
N 0.3874 0.1817 -1.5995
C -0.8299 -0.6110 -1.4884
C -1.1076 -1.3912 -2.7341
C 0.5095 2.6799 1.3532
O -1.5411 -2.9194 1.6581
H 1.7394 0.7362 2.5046
H 2.1422 -2.2914 -0.9926
H -0.9922 5.6998 2.2430
H -3.0131 -0.5902 -3.1357
H -0.3264 -2.0763 -3.0474
O 0.1968 2.1162 2.6023
C 0.3693 1.1540 -2.6539
N 1.7728 -1.2649 0.8521
H 0.5870 0.6002 3.8385
S -1.9273 -2.1836 0.4941
H -1.1380 0.1512 1.8635
H -2.3997 -1.8621 -4.3315
H -3.0888 -3.0042 -1.2332
H -0.0324 2.6113 -0.6829
H -0.4140 1.9185 -2.5236
H 0.1740 0.6283 -3.5902
H 1.6044 2.6854 1.2256
H 2.6980 -0.6190 -0.9412
H -0.2377 -1.1348 2.5899
H 1.7520 0.9338 -0.2097
H 2.7081 -2.8656 1.7732
C 0.0271 4.0999 1.3456
H 1.2131 -2.3796 2.5622
H 1.1508 -3.3034 1.0594
C -0.4781 -1.4828 -0.2726
H 3.5510 -1.8609 -0.0193
O 1.6450 1.7637 -2.6574
C 0.4729 -0.6022 0.6301
C 0.6968 0.6654 -0.2461
C -0.1280 -0.2368 1.9913
H -0.9221 4.1224 3.2179
H -1.1434 1.7284 0.3493
H -2.6102 -4.1815 -0.1249
C 2.5709 -1.5135 -0.3424
H 0.0772 -2.3571 -0.6131
N -2.3657 -3.3274 -0.6065
C -0.0860 1.9203 0.1595
H 0.2782 4.6638 0.4541
C -0.6698 4.6719 2.3238
SMILES: C=C[C@@H]1C[C@@H]2N(CO)[C@@H](C=C)[C@H](S(N)(=O)=O)[C@]2(N(C)C)CCO1

50
C15H27N3O4S
H 1.6967 2.0641 -0.1226
C -0.1316 0.9429 -0.0019
C -0.2871 0.7036 -1.5560
H -2.9310 2.6350 0.8074
H 1.3528 -1.6774 -1.3327
C 0.7356 -0.6800 2.7292
H -1.1831 4.1070 0.6197
H -0.2990 -2.1801 1.6417
H 2.4301 2.0083 2.0525
C -2.3733 1.9780 0.1412
C -1.8569 -2.3769 -0.3429
H -0.4238 3.5987 -0.8992
H -1.0860 -3.0920 -0.0450
S 1.0114 1.2748 -2.6391
H 3.1127 -1.2281 4.0200
N -0.9627 2.0573 0.4885
H 0.3269 -2.4926 3.8874
N -1.3800 -1.0292 -0.5138
C 1.5509 1.3842 1.9034
H -1.3388 -0.8793 -2.5915
C -0.7041 -0.3764 0.6150
H -0.3579 -2.6779 -3.6687
H 0.3920 1.5952 -4.7365
H 0.4916 3.5835 0.6157
C 1.3243 1.1888 0.4073
H -0.1024 -0.1179 3.1716
C 1.1167 -1.7812 3.6735
H -1.1388 1.2878 -1.9035
H 2.5214 -2.7582 4.8876
H -2.7504 0.9654 0.2497
H 1.2929 -3.3169 -3.1324
O 1.8414 0.1801 2.5861
C -0.6476 -0.7786 -1.7513
O -2.8273 -2.4331 0.6745
C -0.4848 3.3983 0.1767
H 0.6899 1.8793 2.3628
C 2.3188 -1.9305 4.2236
C 0.4803 -2.6204 -2.9843
H 0.9207 0.0173 -4.4719
C 0.2592 -1.2746 1.3970
O 0.9958 2.7053 -2.6331
H 1.1354 -1.5831 0.8263
H 1.9482 0.3627 0.0721
C 0.5014 -1.7233 -1.9990
O 2.2236 0.5604 -2.3914
H -3.5103 -1.7969 0.4472
H -2.5822 2.3042 -0.8891
N 0.4124 0.8088 -4.1027
H -1.4669 -0.0870 1.3393
H -2.2570 -2.6994 -1.3087
SMILES: C=C[C@@H]1C[C@@H]2N(CO)[C@H](C=C)[C@H](S(N)(=O)=O)[C@]2(N(C)C)CCO1

37
C12H18N4O2S
H -1.4841 -3.7826 -0.7673
C -0.5117 -1.1009 -2.0365
H -0.8789 -2.9364 1.8099
H -1.2232 -0.6782 1.1973
C 0.4130 -1.7803 0.3538
C -0.1285 -2.1740 -1.0384
H -0.9896 0.9976 -2.1399
H 0.3733 -0.8549 -2.6198
H 1.4932 -1.7903 0.4581
O 2.0909 0.1300 -1.2556
C -3.4798 0.8674 -1.4803
H 3.0136 3.2169 3.3850
C 3.1801 0.8571 1.4493
N 2.8646 2.5871 2.6184
N -1.2243 -2.9019 -0.3412
H 0.2728 -3.9096 0.8537
H -1.7375 1.5668 0.9238
C -1.0740 0.1873 -1.4100
H -1.0517 2.5217 -0.2032
H 3.6087 -0.0768 1.1302
H -3.2391 1.7394 -2.0761
O 1.1332 2.4199 -1.4155
S 1.3577 1.2151 -0.6653
N -0.8528 1.8188 0.5002
N 3.6011 1.4567 2.5524
H 0.5745 -2.8688 -1.5106
H 0.3447 -0.1291 1.7589
C -0.2909 0.6416 -0.1437
H -1.2562 -1.5054 -2.7266
C -2.5315 0.0235 -1.0737
H -2.7954 -0.8597 -0.5029
C -0.1949 -0.4842 0.8798
H -4.5210 0.7003 -1.2431
C 2.1727 1.6121 0.8112
C -0.3567 -3.0158 0.8562
C 1.9973 2.7268 1.6035
H 1.3303 3.5630 1.5077
SMILES: C=C[C@@H]1C[C@@H]2NC[C@@H]2C[C@@]1(N)S(=O)(=O)c1cn[nH]c1